**Conformers, calculated (isolated molecules, atoms numbered as in the SMILES, hydrogens last, ±0.1 kcal/mol)**

CN(C)[C@@]1(/C=C(\c2ccncn2)S(N)(=O)=O)CCc2nsnc2C1:

conformer: shape | relative energy (kcal/mol)
1: C1-N2-C4-C5 -176°; N2-C4-C5-C6 -82°; C5-C6-C7-C8 51°; C5-C6-S13-N14 110°; C6-S13-N14-H35 -75°; hydrogen bond N14-H···N12 2.21 Å | 0.00
2: C1-N2-C4-C5 70°; N2-C4-C5-C6 155°; C5-C6-C7-C8 -120°; C5-C6-S13-N14 -124°; C6-S13-N14-H35 102° | 0.22
3: C1-N2-C4-C5 60°; N2-C4-C5-C6 75°; C5-C6-C7-C8 -51°; C5-C6-S13-N14 -102°; C6-S13-N14-H35 156° | 1.03
4: C1-N2-C4-C5 162°; N2-C4-C5-C6 -35°; C5-C6-C7-C8 110°; C5-C6-S13-N14 114°; C6-S13-N14-H35 -65° | 1.13
5: C1-N2-C4-C5 -62°; N2-C4-C5-C6 -107°; C5-C6-C7-C8 104°; C5-C6-S13-N14 127°; C6-S13-N14-H35 126° | 1.67

CN(C)[C@@]1(/C=N/O)CCC[C@@H](F)S1:

1: C1-N2-C4-C5 -71°; N2-C4-C5-N6 109°; C5-N6-O7-H21 -179°; N2 on C4 axial; C5 on C4 equatorial; F12 on C11 axial | 0.00
2: C1-N2-C4-C5 66°; N2-C4-C5-N6 -131°; C5-N6-O7-H21 -178° | 0.42
3: C1-N2-C4-C5 69°; N2-C4-C5-N6 -120°; C5-N6-O7-H21 180°; N2 on C4 axial; C5 on C4 equatorial; F12 on C11 axial | 0.93
4: C1-N2-C4-C5 53°; N2-C4-C5-N6 99°; C5-N6-O7-H21 179°; N2 on C4 equatorial; C5 on C4 axial; F12 on C11 equatorial | 2.07
5: C1-N2-C4-C5 65°; N2-C4-C5-N6 118°; C5-N6-O7-H21 -180°; N2 on C4 axial; C5 on C4 equatorial; F12 on C11 axial | 2.45

CN(C)[C@@]1(/C=N\O)CCC[C@@H](F)S1:

1: C1-N2-C4-C5 62°; N2-C4-C5-N6 44°; C5-N6-O7-H21 -14°; hydrogen bond O7-H···N2 1.80 Å | 0.00
2: C1-N2-C4-C5 61°; N2-C4-C5-N6 45°; C5-N6-O7-H21 -15°; N2 on C4 equatorial; C5 on C4 axial; F12 on C11 equatorial; hydrogen bond O7-H···N2 1.81 Å | 1.09
3: C1-N2-C4-C5 -175°; N2-C4-C5-N6 75°; C5-N6-O7-H21 -180°; N2 on C4 equatorial; C5 on C4 axial; F12 on C11 equatorial | 3.14
4: C1-N2-C4-C5 -179°; N2-C4-C5-N6 95°; C5-N6-O7-H21 -179° | 4.06